Enthalpies of homolysis, calculated (gas phase, 298.15 K, some bonds left out, machine-learned potential, ±0.02 eV)

CC(C)(C)c1ncc(F)cn1:

bond: radicals formed | enthalpy of homolysis (eV)
- C-C: methyl radical, [CH3] + C[C](C)c1ncc(F)cn1 | 3.271
- C-C: tert-butyl radical, C[C](C)C + Fc1cn[c]nc1 | 4.321
- C-H: [CH2]C(C)(C)c1ncc(F)cn1 + hydrogen atom, [H] | 4.439
- C-H: CC(C)(C)c1n[c]c(F)cn1 + hydrogen atom, [H] | 4.618
- C-F: CC(C)(C)c1nc[c]cn1 + fluorine atom, [F] | 5.408

CC(C)(C)c1ncc(N)cn1:

- C-C: methyl radical, [CH3] + C[C](C)c1ncc(N)cn1 | 3.243
- N-H: CC(C)(C)c1ncc([NH])cn1 + hydrogen atom, [H] | 3.955
- C-C: tert-butyl radical, C[C](C)C + Nc1cn[c]nc1 | 4.292
- C-H: [CH2]C(C)(C)c1ncc(N)cn1 + hydrogen atom, [H] | 4.434
- C-N: CC(C)(C)c1nc[c]cn1 + amino radical, [NH2] | 4.531
- C-H: CC(C)(C)c1n[c]c(N)cn1 + hydrogen atom, [H] | 4.548

CC(C)(C)c1ncc(O)cn1:

- C-C: methyl radical, [CH3] + C[C](C)c1ncc(O)cn1 | 3.263
- O-H: CC(C)(C)c1ncc([O])cn1 + hydrogen atom, [H] | 3.805
- C-C: tert-butyl radical, C[C](C)C + Oc1cn[c]nc1 | 4.305
- C-H: CC(C)(C)c1n[c]c(O)cn1 + hydrogen atom, [H] | 4.600
- C-O: CC(C)(C)c1nc[c]cn1 + hydroxyl radical, [OH] | 4.805